## Electron affinities of radicals (computed, gas phase, 298.15 K, ±2 kJ/mol)

| radical | anion | electron affinity (kJ/mol) |
| --- | --- | --- |
| COc1ccc(C2[N]C2C(C)(C)C)cc1 | COc1ccc(C2[N-]C2C(C)(C)C)cc1 | 136.7 |
| COc1ccc(C2[N]C2OC)cc1 | COc1ccc(C2[N-]C2OC)cc1 | 169.3 |
| COc1ccc(C2[N]C2c2ccc(Cl)cc2)cc1 | COc1ccc(C2[N-]C2c2ccc(Cl)cc2)cc1 | 180.1 |
| COc1ccc(C2N[C]2S(C)=O)cc1 | COc1ccc(C2N[C-]2S(C)=O)cc1 | 189.5 |
| CP(C)C1[N]C1C(F)(F)F | CP(C)C1[N-]C1C(F)(F)F | 190.3 |
| COc1ccc(C2[N]C2F)cc1 | COc1ccc(C2[N-]C2F)cc1 | 208.3 |
| [CH2]S(=O)C1NC1c1ccc(OC)cc1 | [CH2-]S(=O)C1NC1c1ccc(OC)cc1 | 208.8 |
| COc1ccc(C2[N]C2S(C)=O)cc1 | COc1ccc(C2[N-]C2S(C)=O)cc1 | 220.5 |
| CS(=O)(=O)C1N[C]1C=O | CS(=O)(=O)C1N[C-]1C=O | 227.1 |
| CS(=O)(=O)[C]1NC1c1ccc(C(F)(F)F)cc1 | CS(=O)(=O)[C-]1NC1c1ccc(C(F)(F)F)cc1 | 249.8 |
| CS(=O)(=O)[C]1NC1C=O | CS(=O)(=O)[C-]1NC1C=O | 251.7 |
| CS(=O)(=O)C1[N]C1c1ccc(C(F)(F)F)cc1 | CS(=O)(=O)C1[N-]C1c1ccc(C(F)(F)F)cc1 | 256.8 |
| CS(=O)(=O)C1[N]C1C=O | CS(=O)(=O)C1[N-]C1C=O | 265.2 |
| [CH2]S(=O)(=O)C1NC1c1ccc(C(F)(F)F)cc1 | [CH2-]S(=O)(=O)C1NC1c1ccc(C(F)(F)F)cc1 | 269.5 |
| [CH2]S(=O)(=O)C1NC1C=O | [CH2-]S(=O)(=O)C1NC1C=O | 271.2 |